Computed enthalpies of isomers (gas phase, 298.15 K, ±0.014 eV)

C10H14N4O3S

isomer                                    enthalpy above the lowest of these (eV)
NC(=O)[C@@H]1CC[C@@H](C(=O)Nc2conn2)CCS1  0.046
NC(=O)[C@@H]1CC[C@H](C(=O)Nc2conn2)CCS1   0.000

C12H18O

isomer                        enthalpy above the lowest of these (eV)
C=CC[C@@H](C=C)OC/C=C/C(=C)C  0.000
C=CC[C@@H](C=C)OC/C=C\C(=C)C  0.154

C5H5ClO3

isomer                 enthalpy above the lowest of these (eV)
C#CCOC(=O)[C@@H](O)Cl  1.559
CC(=O)CC(=O)C(=O)Cl    0.000
CC(=O)C(=O)C(=O)CCl    0.555

C6H9BO5S

isomer                          enthalpy above the lowest of these (eV)
C=C/C=C(\B(O)O)C(=O)S(C)(=O)=O  0.000
C=C/C=C(/B(O)O)C(=O)S(C)(=O)=O  0.095

C6H10N2O2

isomer                   enthalpy above the lowest of these (eV)
CC(=O)N[C@@H]1CCC(=O)N1  0.000
C=C[C@@H](NC(C)=O)OC=N   1.673
NC(=O)/C(CC1CC1)=N/O     2.847
C#C[C@@H](NN(C)C)C(=O)O  3.878
C#C[C@@H](N)C(=O)NCCO    2.743
CC(=O)N/C=N/C[C@@H]1CO1  2.247

C4H5ClF2O

isomer                  enthalpy above the lowest of these (eV)
O=C(CCCl)C(F)F          0.021
O/C(=C\Cl)CC(F)F        0.095
FC(F)[C@@H]1O[C@H]1CCl  0.962
O=CC[C@@H](Cl)C(F)F     0.000
O=C[C@@H](CCl)C(F)F     0.054